## Calculated conformers (gas phase, atoms numbered as in the SMILES, hydrogens last, from a machine-learned potential, ±0.4 kJ/mol)

### CC(=O)N(CCO)c1cnc(B(O)O)c2cnccc12

{"conformer": "1", "shape": "C1-C2-N4-C5 178°; C2-N4-C5-C6 87°; N4-C5-C6-O7 -53°; C5-C6-O7-H28 -27°; C2-N4-C8-C9 106°; hydrogen bond O7-H···O3 2.03 Å; hydrogen bond O14-H···N10 2.12 Å", "relative_energy_kj_per_mol": 0.0}
{"conformer": "2", "shape": "C1-C2-N4-C5 180°; C2-N4-C5-C6 76°; N4-C5-C6-O7 65°; C5-C6-O7-H28 -175°; C2-N4-C8-C9 -103°; hydrogen bond O14-H···N10 2.11 Å", "relative_energy_kj_per_mol": 11.1}
{"conformer": "3", "shape": "C1-C2-N4-C5 -179°; C2-N4-C5-C6 124°; N4-C5-C6-O7 -58°; C5-C6-O7-H28 -174°; C2-N4-C8-C9 -89°; hydrogen bond O14-H···N10 2.11 Å", "relative_energy_kj_per_mol": 17.3}
{"conformer": "4", "shape": "C1-C2-N4-C5 -177°; C2-N4-C5-C6 -75°; N4-C5-C6-O7 -59°; C5-C6-O7-H28 84°; C2-N4-C8-C9 110°", "relative_energy_kj_per_mol": 54.3}

### CC(C)c1coc([N+](=O)[O-])n1

{"conformer": "1", "shape": "C1-C2-C4-C5 119°; O6-C7-N8-O9 -180°", "relative_energy_kj_per_mol": 0.0}
{"conformer": "2", "shape": "C1-C2-C4-C5 62°; O6-C7-N8-O9 0°", "relative_energy_kj_per_mol": 7.1}

### N#CCC(=O)/N=C/C1CCC1

{"conformer": "1", "shape": "C2-C3-C4-O5 140°; C3-C4-N6-C7 123°; N6-C7-C8-C9 1°", "relative_energy_kj_per_mol": 0.0}
{"conformer": "2", "shape": "C2-C3-C4-O5 142°; C3-C4-N6-C7 124°; N6-C7-C8-C9 3°", "relative_energy_kj_per_mol": 0.3}
{"conformer": "3", "shape": "C2-C3-C4-O5 140°; C3-C4-N6-C7 128°; N6-C7-C8-C9 -108°", "relative_energy_kj_per_mol": 1.4}
{"conformer": "4", "shape": "C2-C3-C4-O5 135°; C3-C4-N6-C7 123°; N6-C7-C8-C9 125°", "relative_energy_kj_per_mol": 1.6}
{"conformer": "5", "shape": "C2-C3-C4-O5 -7°; C3-C4-N6-C7 -141°; N6-C7-C8-C9 -106°", "relative_energy_kj_per_mol": 5.0}